**Geometry and vibrations, calculated (gas phase, Å, at the energy minimum)**

**C1CC[C@@H]2SC[C@@H]3CNCN[C@@]32CC1, C11H20N2S**

34
C1CC[C@@H]2SC[C@@H]3CNCN[C@@]32CC1 C11H20N2S
C -0.5689 -2.7015 1.0027
C 0.9250 -2.4378 1.1754
C 1.6540 -1.8152 -0.0220
C 0.8332 -0.9253 -0.9580
S 1.9976 -0.0586 -2.0772
C 1.0299 1.4755 -2.1503
C -0.2954 1.2084 -1.4405
C -0.8790 2.5015 -0.8721
N -0.0293 2.9649 0.2184
C 0.0241 1.9674 1.2832
N 0.6248 0.7323 0.8297
C -0.0627 0.1525 -0.3308
C -1.4176 -0.4498 0.0677
C -1.4248 -1.4541 1.2119
H -0.8711 -3.4444 1.7434
H -0.7772 -3.1450 0.0238
H 1.0448 -1.7816 2.0378
H 1.4300 -3.3740 1.4199
H 2.0750 -2.6084 -0.6444
H 2.5052 -1.2419 0.3459
H 0.1927 -1.5528 -1.5795
H 1.5766 2.2694 -1.6466
H 0.8690 1.7580 -3.1886
H -1.0021 0.7871 -2.1608
H -0.9052 3.2647 -1.6508
H -1.9146 2.3266 -0.5486
H -0.3701 3.8456 0.5806
H -0.9746 1.7304 1.6746
H 0.6205 2.3654 2.1020
H 1.5860 0.9239 0.5630
H -1.8274 -0.9236 -0.8292
H -2.1089 0.3571 0.3194
H -2.4625 -1.7568 1.3705
H -1.0969 -0.9600 2.1294

Harmonic vibrations (cm^-1): 64, 92, 120, 167, 190, 213, 263, 274, 309, 350, 372, 396, 401, 421, 489, 501, 524, 540, 585, 622, 707, 754, 773, 791, 820, 852, 865, 871, 899, 918, 919, 936, 962, 976, 997, 1033, 1053, 1064, 1086, 1099, 1115, 1135, 1140, 1147, 1171, 1183, 1193, 1223, 1234, 1243, 1252, 1265, 1287, 1306, 1309, 1320, 1342, 1358, 1366, 1378, 1384, 1388, 1393, 1402, 1412, 1425, 1471, 1480, 1487, 1494, 1498, 1501, 1504, 1510, 1512, 1523, 2961, 2970, 3014, 3022, 3027, 3030, 3038, 3040, 3051, 3066, 3067, 3069, 3071, 3076, 3077, 3094, 3096, 3125, 3478, 3530
Zero-point energy: 810.6 kJ/mol
Entropy at 298.15 K (vibrations below 60 cm^-1 counted as 60): 452.5 J/(mol K)
Rotational constants (GHz): 0.872, 0.618, 0.449

**C1CC[C@@H]2SC[C@H]3CNCN[C@@]32CC1, C11H20N2S**

34
C1CC[C@@H]2SC[C@H]3CNCN[C@@]32CC1 C11H20N2S
C 2.0478 1.3714 0.9656
C 2.7698 0.0194 1.0141
C 2.1246 -1.1389 0.2468
C 0.6517 -1.2350 0.5981
S -0.1029 -2.8917 0.4415
C -1.7557 -2.1233 0.4026
C -1.5141 -0.9978 -0.5836
C -2.5893 -0.0407 -1.0749
N -2.0528 0.7079 -2.2211
C -0.7185 1.2669 -1.9952
N 0.2911 0.4322 -1.3251
C -0.2742 -0.2070 -0.1211
C -0.5591 0.8870 0.9187
C 0.6842 1.4150 1.6743
H 1.9465 1.7032 -0.0656
H 2.6943 2.0890 1.4759
H 3.7904 0.1557 0.6511
H 2.8532 -0.2796 2.0641
H 2.2549 -1.0118 -0.8278
H 2.6302 -2.0667 0.5214
H 0.5694 -1.0288 1.6658
H -2.4779 -2.8561 0.0485
H -2.0426 -1.7873 1.4002
H -1.1791 -1.5228 -1.4858
H -2.9003 0.6610 -0.2995
H -3.4814 -0.5725 -1.4062
H -2.0074 0.0732 -3.0088
H -0.3154 1.5547 -2.9639
H -0.8339 2.1790 -1.4144
H 0.5695 -0.3030 -1.9673
H -1.0695 1.7260 0.4528
H -1.2632 0.4826 1.6514
H 0.7841 0.8864 2.6258
H 0.4756 2.4523 1.9417

Harmonic vibrations (cm^-1): 109, 117, 144, 170, 220, 252, 291, 295, 320, 339, 359, 394, 406, 431, 464, 503, 526, 544, 573, 666, 677, 724, 765, 779, 790, 818, 844, 880, 896, 902, 928, 945, 965, 974, 1009, 1030, 1046, 1066, 1082, 1094, 1100, 1112, 1134, 1141, 1159, 1179, 1206, 1225, 1230, 1240, 1248, 1273, 1287, 1316, 1324, 1335, 1348, 1365, 1370, 1378, 1380, 1386, 1394, 1397, 1401, 1420, 1474, 1479, 1482, 1486, 1488, 1497, 1502, 1506, 1512, 1526, 2989, 3009, 3020, 3034, 3038, 3045, 3048, 3051, 3053, 3064, 3067, 3076, 3094, 3097, 3112, 3114, 3122, 3128, 3479, 3510
Zero-point energy: 812.2 kJ/mol
Entropy at 298.15 K (vibrations below 60 cm^-1 counted as 60): 441.9 J/(mol K)
Rotational constants (GHz): 0.801, 0.644, 0.450

**C1CC[C@@H]2SC[C@H]3CNCN[C@]32CC1, C11H20N2S**

34
C1CC[C@@H]2SC[C@H]3CNCN[C@]32CC1 C11H20N2S
C -1.1671 -2.7926 0.5391
C -2.2847 -1.8454 0.9523
C -2.3418 -0.5209 0.1917
C -1.2789 0.4955 0.6137
S -1.8686 2.1771 0.1911
C -0.3876 2.6382 -0.7309
C 0.2509 1.3302 -1.1731
C 1.7065 1.5216 -1.6165
N 2.6143 1.8598 -0.5248
C 2.4673 0.9280 0.5706
N 1.0821 0.8405 1.0301
C 0.1403 0.3500 0.0112
C 0.4437 -1.0840 -0.4540
C 0.2293 -2.1837 0.5891
H -1.3520 -3.1402 -0.4816
H -1.2008 -3.6774 1.1780
H -3.2388 -2.3604 0.8241
H -2.1974 -1.6250 2.0209
H -3.3136 -0.0637 0.3845
H -2.3002 -0.6821 -0.8887
H -1.1837 0.4539 1.7018
H 0.2805 3.2078 -0.0884
H -0.6810 3.2522 -1.5807
H -0.3309 0.9247 -2.0061
H 1.7644 2.3041 -2.3737
H 2.0735 0.6048 -2.0826
H 2.4008 2.7892 -0.1849
H 2.8693 -0.0343 0.2305
H 3.0761 1.2631 1.4085
H 1.0230 0.2684 1.8637
H 1.4776 -1.1134 -0.7966
H -0.1621 -1.3062 -1.3360
H 0.9586 -2.9779 0.4219
H 0.4309 -1.8020 1.5956

Harmonic vibrations (cm^-1): 46, 136, 156, 163, 204, 248, 258, 300, 307, 334, 381, 391, 400, 414, 463, 502, 528, 546, 571, 652, 688, 765, 775, 786, 803, 830, 852, 869, 897, 910, 918, 935, 964, 987, 993, 1024, 1041, 1055, 1076, 1096, 1099, 1128, 1141, 1151, 1163, 1175, 1183, 1208, 1231, 1242, 1246, 1259, 1281, 1305, 1311, 1325, 1344, 1359, 1362, 1375, 1377, 1383, 1386, 1397, 1403, 1407, 1470, 1480, 1481, 1488, 1492, 1494, 1500, 1503, 1508, 1528, 2984, 3013, 3015, 3019, 3029, 3032, 3036, 3039, 3046, 3064, 3066, 3067, 3071, 3078, 3086, 3093, 3097, 3121, 3515, 3520
Zero-point energy: 810.1 kJ/mol
Entropy at 298.15 K (vibrations below 60 cm^-1 counted as 60): 447.1 J/(mol K)
Rotational constants (GHz): 0.899, 0.584, 0.414

**C#CC/C=N\CF, C5H6FN**

13
C#CC/C=N\CF C5H6FN
C 0.0714 -3.2702 0.2856
C -0.0185 -2.1144 -0.0416
C -0.1151 -0.7010 -0.3960
C 0.2234 0.1843 0.7949
N 0.2505 1.4481 0.8752
C -0.0419 2.3460 -0.1771
F -0.3829 1.7712 -1.4025
H 0.1473 -4.2930 0.5595
H 0.5560 -0.4782 -1.2240
H -1.1193 -0.4735 -0.7503
H 0.4779 -0.3532 1.7049
H 0.8346 2.9668 -0.3532
H -0.8833 2.9673 0.1247

Harmonic vibrations (cm^-1): 47, 103, 135, 211, 321, 371, 414, 494, 648, 663, 708, 774, 979, 996, 1000, 1014, 1066, 1108, 1237, 1302, 1311, 1418, 1433, 1451, 1501, 1745, 2181, 3072, 3074, 3114, 3121, 3127, 3463
Zero-point energy: 260.8 kJ/mol
Entropy at 298.15 K (vibrations below 60 cm^-1 counted as 60): 360.2 J/(mol K)
Rotational constants (GHz): 7.693, 1.304, 1.130

**Cc1ccc(CC[C@@H](Cl)[Si](C)(C)C)cc1, C13H21ClSi**

36
Cc1ccc(CC[C@@H](Cl)[Si](C)(C)C)cc1 C13H21ClSi
C 1.0089 -4.2663 -2.6642
C 1.3254 -3.0506 -1.8391
C 1.3867 -3.1135 -0.4504
C 1.6877 -1.9842 0.3078
C 1.9383 -0.7588 -0.3028
C 2.2094 0.4757 0.5123
C 0.9947 1.4089 0.5747
C -0.2614 0.7685 1.1442
Cl 0.0282 0.2607 2.8609
Si -1.8020 1.8678 1.1106
C -3.2416 0.9074 1.7992
C -2.1261 2.3145 -0.6761
C -1.4831 3.4046 2.1161
C 1.8765 -0.6950 -1.6969
C 1.5757 -1.8204 -2.4513
H 1.8719 -4.5739 -3.2554
H 0.1917 -4.0671 -3.3570
H 0.7203 -5.1033 -2.0317
H 1.1957 -4.0553 0.0482
H 1.7200 -2.0537 1.3879
H 2.4943 0.1910 1.5249
H 3.0475 1.0276 0.0826
H 1.2484 2.2980 1.1558
H 0.7543 1.7426 -0.4399
H -0.4652 -0.1653 0.6151
H -4.1503 1.5112 1.7786
H -3.4279 0.0044 1.2159
H -3.0551 0.6094 2.8306
H -3.0618 2.8694 -0.7640
H -1.3328 2.9392 -1.0880
H -2.2105 1.4228 -1.2994
H -2.3592 4.0549 2.1095
H -0.6438 3.9758 1.7169
H -1.2573 3.1517 3.1521
H 2.0673 0.2476 -2.1964
H 1.5354 -1.7462 -3.5312

Harmonic vibrations (cm^-1): 2, 23, 30, 36, 50, 106, 112, 139, 142, 155, 157, 162, 189, 196, 215, 252, 269, 298, 316, 377, 392, 412, 415, 468, 557, 597, 636, 651, 681, 702, 705, 716, 729, 760, 764, 789, 818, 827, 855, 864, 865, 872, 900, 960, 964, 985, 997, 1021, 1042, 1065, 1097, 1128, 1169, 1180, 1203, 1221, 1232, 1246, 1288, 1289, 1296, 1315, 1325, 1343, 1369, 1387, 1418, 1444, 1457, 1460, 1461, 1468, 1469, 1474, 1479, 1494, 1495, 1504, 1556, 1623, 1666, 3019, 3026, 3029, 3030, 3038, 3045, 3054, 3074, 3100, 3103, 3107, 3109, 3110, 3112, 3120, 3123, 3126, 3156, 3167, 3175, 3184
Zero-point energy: 800.3 kJ/mol
Entropy at 298.15 K (vibrations below 60 cm^-1 counted as 60): 591.5 J/(mol K)
Rotational constants (GHz): 0.783, 0.243, 0.231